Reaction energies, computed (isolated molecules, 298.15 K, machine-learned potential, ±0.7 kcal/mol):

| reaction | reaction enthalpy (kcal/mol) |
| --- | --- |
| COc1ncc(C(N)=O)cn1 + C -> COc1ncc(C)cn1 + NC=O | 7.7 |
| COc1ncc(C(N)=O)cn1 + ClCl -> COc1ncc(C(N)=O)c(Cl)n1 + Cl | -29.4 |
| COc1ncc(C(N)=O)cn1 + O -> COc1ncc(C(=O)O)cn1 + N | -0.2 |
| COc1ncc(C(N)=O)cn1 + ClCl -> NC(=O)c1cnc(OCCl)nc1 + Cl | -28.5 |
| O=C(O)CCCCC(F)(F)F + C -> CC(F)(F)F + CCCCC(=O)O | 2.1 |
| O=C(O)CCCCC(F)(F)F + ClCl -> O=C(O)C(Cl)CCCC(F)(F)F + Cl | -25.3 |
| O=C(O)CCCCC(F)(F)F + C -> CCCCCC(=O)O + FC(F)F | 10.4 |
| O=C(O)CCCCC(F)(F)F + ClCl -> O=C(O)CCCC(Cl)C(F)(F)F + Cl | -25.0 |
| N#CC=CC#N + O -> N#CC=CC(N)=O | -20.7 |
| N#CC=CC#N + Br -> N#CCC(Br)C#N | -10.5 |
| N#CC=CC#N + Cl -> N#CCC(Cl)C#N | -8.0 |
| N#CC=CC#N + C=CC=C -> N#CC1CC=CCC1C#N | -41.2 |
| CC1CCC(SCN)CC1N(C)C + ClCl -> CN(C)C1CC(SCN)CCC1CCl + Cl | -29.5 |
| CC1CCC(SCN)CC1N(C)C + ClCl -> CC1CCC(Cl)(SCN)CC1N(C)C + Cl | -31.6 |
| CC1CCC(SCN)CC1N(C)C + OO -> CC1CCC(S(=O)CN)CC1N(C)C + O | -50.8 |
| O=C(O)c1ccc(S)nc1 + O[N+](=O)[O-] -> O=C(O)c1ccc(S)nc1[N+](=O)[O-] + O | -21.9 |
| O=C(O)c1ccc(S)nc1 + O[N+](=O)[O-] -> O=C(O)c1cnc(S)c([N+](=O)[O-])c1 + O | -22.9 |
| O=C(O)c1ccc(S)nc1 + CN -> CNC(=O)c1ccc(S)nc1 + O | -5.9 |
| O=C(O)c1ccc(S)nc1 -> Sc1ccccn1 + O=C=O | -4.3 |
| Fc1ccc(Br)s1 + ClCl -> Fc1sc(Br)cc1Cl + Cl | -25.2 |
| Fc1ccc(Br)s1 + Cl -> Fc1ccc(Cl)s1 + Br | 1.7 |
| Fc1ccc(Br)s1 + O[N+](=O)[O-] -> O=[N+]([O-])c1cc(Br)sc1F + O | -23.3 |
| Fc1ccc(Br)s1 + O[N+](=O)[O-] -> O=[N+]([O-])c1cc(F)sc1Br + O | -23.9 |
| O=[N+]([O-])c1ncc(F)cn1 + 3 [H][H] -> Nc1ncc(F)cn1 + 2 O | -126.5 |
| O=[N+]([O-])c1ncc(F)cn1 + O[N+](=O)[O-] -> O=[N+]([O-])c1ncc(F)c([N+](=O)[O-])n1 + O | -18.3 |
| O=[N+]([O-])c1ncc(F)cn1 + ClCl -> O=[N+]([O-])c1ncc(F)c(Cl)n1 + Cl | -27.5 |